Conformers of Nc1nc(O)ns1 (calculated, gas phase, atoms numbered as in the SMILES, hydrogens last, machine-learned potential, ±0.4 kJ/mol)

conformer: shape | energy above the lowest (kJ/mol)
- 1: H8-N1-C2-N3 158°; N3-C4-O5-H10 -180° | 0.00
- 2: H8-N1-C2-N3 159°; N3-C4-O5-H10 1° | 2.88